**Enthalpies of homolysis (calculated, gas phase, 298.15 K, machine-learned potential, ±0.5 kcal/mol)**

Nc1c[nH]nn1:

| bond | radicals formed | enthalpy of homolysis (kcal/mol) |
| --- | --- | --- |
| C-N | amino radical ([NH2]) + [c]1c[nH]nn1 | 110.2 |
| N-H | [NH]c1c[nH]nn1 + hydrogen atom ([H]) | 89.9 |
| C-H | Nc1[c][nH]nn1 + hydrogen atom ([H]) | 121.8 |
| N-H | NC1=C[N]N=N1 + hydrogen atom ([H]) | 90.8 |

Nc1cc(Br)ccc1C(F)(F)F:

| bond | radicals formed | enthalpy of homolysis (kcal/mol) |
| --- | --- | --- |
| C-N | amino radical ([NH2]) + FC(F)(F)c1[c]cc(Br)cc1 | 106.5 |
| C-Br | Nc1c[c]ccc1C(F)(F)F + bromine atom ([Br]) | 81.9 |
| C-C | Nc1[c]ccc(Br)c1 + F[C](F)F | 111.4 |
| C-F | Nc1cc(Br)ccc1[C](F)F + fluorine atom ([F]) | 120.1 |
| N-H | [NH]c1cc(Br)ccc1C(F)(F)F + hydrogen atom ([H]) | 94.4 |
| C-H | Nc1[c]c(Br)ccc1C(F)(F)F + hydrogen atom ([H]) | 114.9 |
| C-H | Nc1cc(Br)[c]cc1C(F)(F)F + hydrogen atom ([H]) | 115.7 |
| C-H | Nc1cc(Br)c[c]c1C(F)(F)F + hydrogen atom ([H]) | 113.8 |

Nc1cc(C(F)F)c(O)cc1Oc1nccnn1:

| bond | radicals formed | enthalpy of homolysis (kcal/mol) |
| --- | --- | --- |
| C-N | amino radical ([NH2]) + Oc1cc(Oc2nccnn2)[c]cc1C(F)F | 105.6 |
| C-C | Nc1c[c]c(O)cc1Oc1nccnn1 + F[CH]F | 107.2 |
| C-F | Nc1cc([CH]F)c(O)cc1Oc1nccnn1 + fluorine atom ([F]) | 107.7 |
| C-O | Nc1cc(C(F)F)[c]cc1Oc1nccnn1 + hydroxyl radical ([OH]) | 111.3 |
| C-O | Nc1[c]cc(O)c(C(F)F)c1 + [O]c1nccnn1 | 85.3 |
| C-O | Nc1cc(C(F)F)c(O)cc1[O] + [c]1nccnn1 | 73.2 |
| N-H | [NH]c1cc(C(F)F)c(O)cc1Oc1nccnn1 + hydrogen atom ([H]) | 89.8 |
| C-H | Nc1[c]c(C(F)F)c(O)cc1Oc1nccnn1 + hydrogen atom ([H]) | 114.7 |
| C-H | Nc1cc([C](F)F)c(O)cc1Oc1nccnn1 + hydrogen atom ([H]) | 94.8 |
| O-H | Nc1cc(C(F)F)c([O])cc1Oc1nccnn1 + hydrogen atom ([H]) | 80.5 |
| C-H | Nc1cc(C(F)F)c(O)[c]c1Oc1nccnn1 + hydrogen atom ([H]) | 116.4 |
| C-H | Nc1cc(C(F)F)c(O)cc1Oc1n[c]cnn1 + hydrogen atom ([H]) | 105.8 |
| C-H | Nc1cc(C(F)F)c(O)cc1Oc1nc[c]nn1 + hydrogen atom ([H]) | 111.0 |